Relaxed molecules: computed positions (Å); atoms in the order of the SMILES, hydrogens last

C[S@@](=O)C[C@@H](S)CC=O:

atom x y z
C1 -0.76 -2.58 1.29
S2 0.46 -1.32 0.92
O3 1.58 -1.98 0.21
C4 -0.52 -0.48 -0.35
C5 0.37 0.48 -1.14
S6 -0.58 1.28 -2.47
C7 1.13 1.49 -0.28
C8 0.30 2.39 0.59
O9 -0.90 2.38 0.65
H10 -1.67 -2.10 1.65
H11 -0.95 -3.15 0.39
H12 -0.34 -3.21 2.07
H13 -1.33 0.04 0.14
H14 -0.91 -1.24 -1.02
H15 1.11 -0.11 -1.67
H16 -1.44 1.92 -1.67
H17 1.84 0.97 0.38
H18 1.74 2.13 -0.92
H19 0.88 3.09 1.21

CO[C@@H]1C[C@@H]1[C@@H]1CO1:

atom x y z
C1 -1.98 -0.83 0.79
O2 -1.74 -0.12 -0.41
C3 -0.94 1.00 -0.19
C4 -0.15 1.49 -1.34
C5 0.56 0.84 -0.17
C6 1.15 -0.51 -0.37
C7 2.09 -1.08 0.60
O8 2.56 -0.54 -0.64
H9 -2.46 -0.19 1.53
H10 -1.04 -1.22 1.21
H11 -2.64 -1.66 0.54
H12 -1.37 1.72 0.49
H13 -0.22 0.89 -2.24
H14 -0.04 2.55 -1.49
H15 1.12 1.49 0.49
H16 0.57 -1.19 -0.98
H17 2.35 -0.50 1.47
H18 2.18 -2.15 0.70